Effects of one substituent, calculated (gas phase, 298.15 K, ±2 kJ/mol):

Bond dissociation enthalpy:

| substituent | molecule | product | bond dissociation enthalpy (kJ/mol) |
| --- | --- | --- | --- |
| methyl | COC(=O)c1c[nH]c(C)n1 | COC(=O)c1[c][nH]c(C)n1 + [H] | 508 |
| isopropyl | COC(=O)c1c[nH]c(C(C)C)n1 | COC(=O)c1[c][nH]c(C(C)C)n1 + [H] | 508 |
| aminomethyl | COC(=O)c1c[nH]c(CN)n1 | COC(=O)c1[c][nH]c(CN)n1 + [H] | 508 |
| vinyl | C=Cc1nc(C(=O)OC)c[nH]1 | C=Cc1nc(C(=O)OC)[c][nH]1 + [H] | 508 |
| cyclopropyl | COC(=O)c1c[nH]c(C2CC2)n1 | COC(=O)c1[c][nH]c(C2CC2)n1 + [H] | 509 |
| amino | COC(=O)c1c[nH]c(N)n1 | COC(=O)c1[c][nH]c(N)n1 + [H] | 509 |
| H | COC(=O)c1c[nH]cn1 | COC(=O)c1[c][nH]cn1 + [H] | 509 |
| methoxy | COC(=O)c1c[nH]c(OC)n1 | COC(=O)c1[c][nH]c(OC)n1 + [H] | 510 |
| methoxycarbonyl | COC(=O)c1c[nH]c(C(=O)OC)n1 | COC(=O)c1[c][nH]c(C(=O)OC)n1 + [H] | 510 |
| bromo | COC(=O)c1c[nH]c(Br)n1 | COC(=O)c1[c][nH]c(Br)n1 + [H] | 510 |
| acetoxy | COC(=O)c1c[nH]c(OC(C)=O)n1 | COC(=O)c1[c][nH]c(OC(C)=O)n1 + [H] | 510 |
| mercapto | COC(=O)c1c[nH]c(S)n1 | COC(=O)c1[c][nH]c(S)n1 + [H] | 510 |
| chloro | COC(=O)c1c[nH]c(Cl)n1 | COC(=O)c1[c][nH]c(Cl)n1 + [H] | 510 |
| hydroxy | COC(=O)c1c[nH]c(O)n1 | COC(=O)c1[c][nH]c(O)n1 + [H] | 511 |
| methylsulfonyl | COC(=O)c1c[nH]c(S(C)(=O)=O)n1 | COC(=O)c1[c][nH]c(S(C)(=O)=O)n1 + [H] | 511 |
| fluoro | COC(=O)c1c[nH]c(F)n1 | COC(=O)c1[c][nH]c(F)n1 + [H] | 511 |
| cyano | COC(=O)c1c[nH]c(C#N)n1 | COC(=O)c1[c][nH]c(C#N)n1 + [H] | 512 |
| nitro | COC(=O)c1c[nH]c([N+](=O)[O-])n1 | COC(=O)c1[c][nH]c([N+](=O)[O-])n1 + [H] | 512 |
| trifluoromethyl | COC(=O)c1c[nH]c(C(F)(F)F)n1 | COC(=O)c1[c][nH]c(C(F)(F)F)n1 + [H] | 512 |
| carboxy | COC(=O)c1c[nH]c(C(=O)O)n1 | COC(=O)c1[c][nH]c(C(=O)O)n1 + [H] | 512 |

| substituent | molecule | product | bond dissociation enthalpy (kJ/mol) |
| --- | --- | --- | --- |
| propynyl | CC#CCC(=S)OC | CC#C[CH]C(=S)OC + [H] | 332 |
| methoxy | COCC(=S)OC | CO[CH]C(=S)OC + [H] | 335 |
| ethynyl | C#CCC(=S)OC | C#C[CH]C(=S)OC + [H] | 338 |
| 4-chlorophenyl | COC(=S)Cc1ccc(Cl)cc1 | COC(=S)[CH]c1ccc(Cl)cc1 + [H] | 341 |
| phenyl | COC(=S)Cc1ccccc1 | COC(=S)[CH]c1ccccc1 + [H] | 342 |
| isopropenyl | C=C(C)CC(=S)OC | C=C(C)[CH]C(=S)OC + [H] | 342 |
| 4-cyanophenyl | COC(=S)Cc1ccc(C#N)cc1 | COC(=S)[CH]c1ccc(C#N)cc1 + [H] | 343 |
| 4-pyridyl | COC(=S)Cc1ccncc1 | COC(=S)[CH]c1ccncc1 + [H] | 347 |
| chloro | COC(=S)CCl | COC(=S)[CH]Cl + [H] | 356 |
| methyl | CCC(=S)OC | C[CH]C(=S)OC + [H] | 364 |
| cyclobutyl | COC(=S)CC1CCC1 | COC(=S)[CH]C1CCC1 + [H] | 366 |
| ethyl | CCCC(=S)OC | CC[CH]C(=S)OC + [H] | 367 |
| benzyl | COC(=S)CCc1ccccc1 | COC(=S)[CH]Cc1ccccc1 + [H] | 370 |
| 2-hydroxyethyl | COC(=S)CCCO | COC(=S)[CH]CCO + [H] | 371 |
| aminomethyl | COC(=S)CCN | COC(=S)[CH]CN + [H] | 371 |
| acetoxy | COC(=S)COC(C)=O | COC(=S)[CH]OC(C)=O + [H] | 374 |
| acetyl | COC(=S)CC(C)=O | COC(=S)[CH]C(C)=O + [H] | 376 |
| cyanomethyl | COC(=S)CCC#N | COC(=S)[CH]CC#N + [H] | 378 |
| H | COC(C)=S | [CH2]C(=S)OC + [H] | 383 |
| trifluoromethyl | COC(=S)CC(F)(F)F | COC(=S)[CH]C(F)(F)F + [H] | 389 |

Proton affinity:

| substituent | molecule | product | proton affinity (kJ/mol) |
| --- | --- | --- | --- |
| nitro | NC(C(=O)OCC(=O)O)[N+](=O)[O-] | NC(C(=[OH+])OCC(=O)O)[N+](=O)[O-] | 807 |
| cyano | N#CC(N)C(=O)OCC(=O)O | N#CC(N)C(=[OH+])OCC(=O)O | 817 |
| fluoro | NC(F)C(=O)OCC(=O)O | NC(F)C(=[OH+])OCC(=O)O | 819 |
| chloro | NC(Cl)C(=O)OCC(=O)O | NC(Cl)C(=[OH+])OCC(=O)O | 823 |
| bromo | NC(Br)C(=O)OCC(=O)O | NC(Br)C(=[OH+])OCC(=O)O | 825 |
| methylsulfonyl | CS(=O)(=O)C(N)C(=O)OCC(=O)O | CS(=O)(=O)C(N)C(=[OH+])OCC(=O)O | 831 |
| trifluoromethyl | NC(C(=O)OCC(=O)O)C(F)(F)F | NC(C(=[OH+])OCC(=O)O)C(F)(F)F | 833 |
| hydroxy | NC(O)C(=O)OCC(=O)O | NC(O)C(=[OH+])OCC(=O)O | 841 |
| carboxy | NC(C(=O)O)C(=O)OCC(=O)O | NC(C(=O)O)C(=[OH+])OCC(=O)O | 844 |
| mercapto | NC(S)C(=O)OCC(=O)O | NC(S)C(=[OH+])OCC(=O)O | 852 |
| methoxy | COC(N)C(=O)OCC(=O)O | COC(N)C(=[OH+])OCC(=O)O | 855 |
| methylthio | CSC(N)C(=O)OCC(=O)O | CSC(N)C(=[OH+])OCC(=O)O | 857 |
| ethynyl | C#CC(N)C(=O)OCC(=O)O | C#CC(N)C(=[OH+])OCC(=O)O | 865 |
| H | NCC(=O)OCC(=O)O | NCC(=[OH+])OCC(=O)O | 868 |
| cyclopropyl | NC(C(=O)OCC(=O)O)C1CC1 | NC(C(=[OH+])OCC(=O)O)C1CC1 | 880 |